A distorted molecule, computed positions (Å) and forces (meV/Å, ±9). Atoms in the order of the SMILES, hydrogens last

CO[C@H]1C=CCC[C@@H]1[N+](=O)[O-]

Energy above the relaxed shape: 2623 meV

22
positions, forces
C 0.984 -0.908 -2.684 1944 1489 358
O 0.277 0.059 -1.878 334 -1067 178
C 0.185 -0.330 -0.459 3296 3309 -2187
C 1.476 0.214 0.223 173 136 2031
C 1.505 0.771 1.494 -3609 -2210 -4237
C 0.147 0.937 2.158 1770 -863 2564
C -0.976 0.082 1.524 -1777 7240 726
C -0.957 0.425 0.069 -730 -4319 -617
N -2.240 -0.294 -0.558 12630 -5880 4371
O -2.252 -1.473 -0.673 387 -3808 -127
O -3.014 0.398 -0.803 -13314 11045 -4274
H 0.490 -1.858 -2.683 -483 -541 -118
H 1.049 -0.458 -3.717 -85 -665 1189
H 2.075 -1.089 -2.280 -1899 449 -752
H 0.141 -1.373 -0.428 -522 -1581 455
H 2.423 0.100 -0.295 -232 -101 -204
H 2.387 1.099 1.896 1884 883 1104
H 0.319 0.544 3.229 -567 854 -1259
H 0.009 2.025 2.219 -723 -346 56
H -0.896 -0.862 1.851 320 -3592 249
H -1.963 0.526 1.902 1204 -827 -31
H -1.012 1.427 -0.320 -2 395 524